**Enthalpies of isomers of C5H7NO3S (computed, isolated molecules, 298.15 K, ±1.9 kJ/mol)**

isomer: relative enthalpy (kJ/mol)
- N#C[C@@](O)(S)CCC(=O)O: 0
- CS[C@@](O)(C#N)CC(=O)O: 9
- CC(=O)OC[C@@](O)(S)C#N: 43
- COC(=O)C[C@@](O)(S)C#N: 50